Relaxed molecules, calculated positions (Å). Atoms in the order of the SMILES, hydrogens last

atom x y z
F1 0.934 0.551 -2.850
C2 0.178 0.458 -1.761
N3 0.330 -0.493 -0.970
C4 -0.519 -0.490 0.207
C5 0.297 -0.156 1.429
F6 0.698 1.170 1.362
H7 -0.530 1.281 -1.693
H8 -0.934 -1.490 0.331
H9 -1.350 0.219 0.130
H10 1.192 -0.774 1.481
H11 -0.297 -0.277 2.334

Bonds of each atom but hydrogen, with their lengths:
F1: C2 1.329
C2: F1 1.329, N3 1.246, H7 1.088
N3: C2 1.246, C4 1.451
C4: N3 1.451, C5 1.507, H8 1.090, H9 1.095
C5: C4 1.507, F6 1.387, H10 1.089, H11 1.089
F6: C5 1.387

Double bond: C2=N3

SMILES: F/C=N/CCF

atom x y z
C1 2.379 0.078 -0.028
S2 1.378 0.467 1.418
C3 -0.116 1.018 0.573
N4 -0.813 -0.045 -0.121
C5 -0.871 -0.053 -1.488
O6 -0.308 0.739 -2.207
C7 -1.520 -1.004 0.639
Cl8 -3.060 -0.347 1.323
H9 1.920 -0.712 -0.616
H10 2.517 0.962 -0.646
H11 3.343 -0.265 0.338
H12 -0.768 1.441 1.337
H13 0.128 1.780 -0.162
H14 -1.485 -0.882 -1.871
H15 -1.797 -1.850 0.019
H16 -0.930 -1.327 1.491

Bonds of each atom but hydrogen, with their lengths:
C1: S2 1.801, H9 1.087, H10 1.087, H11 1.087
S2: C1 1.801, C3 1.803
C3: S2 1.803, N4 1.448, H12 1.090, H13 1.086
N4: C3 1.448, C5 1.368, C7 1.413
C5: N4 1.368, O6 1.209, H14 1.100
O6: C5 1.209
C7: N4 1.413, Cl8 1.809, H15 1.085, H16 1.086
Cl8: C7 1.809

Double bond: C5=O6

SMILES: CSCN(C=O)CCl

atom x y z
C1 -0.719 0.298 1.440
N2 -0.291 0.730 0.126
C3 -0.831 1.986 -0.354
C4 0.557 0.041 -0.654
O5 0.929 0.364 -1.773
C6 1.207 -1.229 -0.135
O7 1.968 -1.273 0.802
C8 0.944 -2.486 -0.953
O9 -0.107 -2.659 -1.515
H10 -0.297 -0.671 1.683
H11 -0.395 1.014 2.195
H12 -1.806 0.227 1.467
H13 -0.520 2.800 0.301
H14 -0.458 2.162 -1.357
H15 -1.920 1.940 -0.368
H16 1.741 -3.244 -0.903

Bonds of each atom but hydrogen, with their lengths:
C1: N2 1.448, H10 1.084, H11 1.090, H12 1.090
N2: C1 1.448, C3 1.449, C4 1.342
C3: N2 1.449, H13 1.090, H14 1.084, H15 1.090
C4: N2 1.342, O5 1.223, C6 1.518
O5: C4 1.223
C6: C4 1.518, O7 1.208, C8 1.523
O7: C6 1.208
C8: C6 1.523, O9 1.204, H16 1.101
O9: C8 1.204

Double bonds: C4=O5, C6=O7, C8=O9

SMILES: CN(C)C(=O)C(=O)C=O

atom x y z
C1 2.416 0.203 -1.211
C2 2.542 -0.694 -0.236
C3 1.784 -0.612 1.054
C4 2.700 -0.573 2.264
O5 3.464 -1.757 2.379
O6 0.973 -1.767 1.263
C7 -0.076 -1.929 0.313
C8 -1.102 -0.845 0.411
C9 -1.391 -0.019 -0.594
C10 -2.394 1.093 -0.547
C11 -3.453 0.909 -1.631
C12 -1.688 2.439 -0.712
H13 2.995 0.134 -2.122
H14 1.732 1.038 -1.119
H15 3.225 -1.529 -0.335
H16 1.161 0.289 1.050
H17 2.088 -0.416 3.156
H18 3.404 0.252 2.170
H19 2.834 -2.483 2.352
H20 0.329 -1.968 -0.702
H21 -0.513 -2.898 0.550
H22 -1.608 -0.737 1.366
H23 -0.855 -0.136 -1.535
H24 -2.882 1.071 0.430
H25 -3.980 -0.036 -1.511
H26 -2.990 0.916 -2.619
H27 -4.183 1.718 -1.598
H28 -1.165 2.478 -1.670
H29 -0.957 2.599 0.079
H30 -2.406 3.259 -0.690

Bonds of each atom but hydrogen, with their lengths:
C1: C2 1.331, H13 1.082, H14 1.083
C2: C1 1.331, C3 1.498, H15 1.083
C3: C2 1.498, C4 1.518, O6 1.427, H16 1.095
C4: C3 1.518, O5 1.414, H17 1.093, H18 1.089
O5: C4 1.414, H19 0.962
O6: C3 1.427, C7 1.424
C7: O6 1.424, C8 1.496, H20 1.094, H21 1.089
C8: C7 1.496, C9 1.333, H22 1.086
C9: C8 1.333, C10 1.498, H23 1.089
C10: C9 1.498, C11 1.527, C12 1.529, H24 1.092
C11: C10 1.527, H25 1.089, H26 1.091, H27 1.090
C12: C10 1.529, H28 1.092, H29 1.089, H30 1.090

Double bonds: C1=C2, C8=C9

SMILES: C=C[C@H](CO)OC/C=C/C(C)C

atom x y z
O1 -2.036 2.746 0.330
C2 -1.584 1.776 -0.224
O3 -1.928 1.409 -1.460
C4 -0.569 0.895 0.425
C5 -0.064 1.325 1.647
C6 0.900 0.581 2.310
C7 1.330 -0.596 1.723
N8 0.844 -1.041 0.560
C9 -0.069 -0.316 -0.069
O10 -0.574 -0.823 -1.232
S11 0.413 -1.649 -2.220
O12 -0.408 -2.062 -3.280
O13 1.565 -0.851 -2.410
O14 0.744 -2.886 -1.347
H15 -2.574 2.062 -1.762
H16 -0.441 2.255 2.048
H17 1.310 0.904 3.254
H18 2.081 -1.216 2.190
H19 1.059 -2.513 -0.485

Bonds of each atom but hydrogen, with their lengths:
O1: C2 1.205
C2: O1 1.205, O3 1.334, C4 1.493
O3: C2 1.334, H15 0.967
C4: C2 1.493, C5 1.390, C9 1.400
C5: C4 1.390, C6 1.387, H16 1.081
C6: C5 1.387, C7 1.384, H17 1.079
C7: C6 1.384, N8 1.337, H18 1.080
N8: C7 1.337, C9 1.325
C9: C4 1.400, N8 1.325, O10 1.366
O10: C9 1.366, S11 1.623
S11: O10 1.623, O12 1.403, O13 1.414, O14 1.550
O12: S11 1.403
O13: S11 1.414
O14: S11 1.550, H19 0.991

Double bonds: O1=C2, S11=O12, S11=O13
Aromatic bonds: C4:C5, C4:C9, C5:C6, C6:C7, C7:N8, N8:C9

SMILES: O=C(O)c1cccnc1OS(=O)(=O)O

atom x y z
C1 -1.287 -3.036 0.924
O2 0.084 -3.230 1.226
C3 0.738 -2.038 1.519
C4 1.053 -1.173 0.319
O5 0.754 -1.481 -0.815
C6 1.747 0.141 0.616
C7 0.775 1.298 0.442
O8 -0.280 1.097 1.355
N9 0.310 1.354 -0.925
C10 -0.591 2.315 -1.255
C11 -1.104 2.294 -2.669
O12 -0.936 3.165 -0.444
H13 -1.414 -2.430 0.027
H14 -1.712 -4.020 0.758
H15 -1.800 -2.556 1.763
H16 1.686 -2.286 2.003
H17 0.170 -1.407 2.218
H18 2.121 0.165 1.639
H19 2.580 0.260 -0.075
H20 1.271 2.245 0.659
H21 -0.854 1.866 1.248
H22 0.380 0.515 -1.481
H23 -0.611 3.091 -3.223
H24 -0.911 1.348 -3.169
H25 -2.170 2.500 -2.660

Bonds of each atom but hydrogen, with their lengths:
C1: O2 1.417, H13 1.090, H14 1.085, H15 1.094
O2: C1 1.417, C3 1.391
C3: O2 1.391, C4 1.512, H16 1.093, H17 1.100
C4: C3 1.512, O5 1.213, C6 1.515
O5: C4 1.213
C6: C4 1.515, C7 1.521, H18 1.089, H19 1.089
C7: C6 1.521, O8 1.410, N9 1.445, H20 1.091
O8: C7 1.410, H21 0.966
N9: C7 1.445, C10 1.358, H22 1.009
C10: N9 1.358, C11 1.504, O12 1.224
C11: C10 1.504, H23 1.089, H24 1.087, H25 1.086
O12: C10 1.224

Double bonds: C4=O5, C10=O12

SMILES: COCC(=O)C[C@H](O)NC(C)=O